Conformers, computed (gas phase, atoms numbered as in the SMILES, hydrogens last, ±0.1 kcal/mol):

**CCC(=N)CC(C)(C)C**

conformer	shape	energy above the lowest (kcal/mol)
1	C1-C2-C3-N4 -5°; C2-C3-C5-C6 -101°; C3-C5-C6-C7 171°	0.00
2	C1-C2-C3-N4 94°; C2-C3-C5-C6 167°; C3-C5-C6-C7 -57°	1.29
3	C1-C2-C3-N4 131°; C2-C3-C5-C6 -75°; C3-C5-C6-C7 -165°	1.85

**C1CCC(NC[C@]23CCC[C@H]2CCSC3)C1**

conformer	shape	energy above the lowest (kcal/mol)
1	C3-C4-N5-C6 172°; C4-N5-C6-C7 171°; N5-C6-C7-C8 -70°	0.00
2	C3-C4-N5-C6 179°; C4-N5-C6-C7 166°; N5-C6-C7-C8 -67°; C6 on C7 equatorial; C8 on C7 axial; C10 on C11 equatorial	0.81
3	C3-C4-N5-C6 167°; C4-N5-C6-C7 170°; N5-C6-C7-C8 172°	0.84
4	C3-C4-N5-C6 -62°; C4-N5-C6-C7 -179°; N5-C6-C7-C8 166°; C6 on C7 axial; C8 on C7 equatorial; C10 on C11 axial	1.17
5	C3-C4-N5-C6 179°; C4-N5-C6-C7 -171°; N5-C6-C7-C8 -60°	1.46